Conformers, computed (isolated molecules, atoms numbered as in the SMILES, hydrogens last, from a machine-learned potential, ±0.004 eV)

C=CC/C=C/S[C@H](C=C)OC(F)(F)F

conformer: shape | energy above the lowest (eV)
- 1: C1-C2-C3-C4 -115°; C2-C3-C4-C5 9°; C4-C5-S6-C7 -140°; C5-S6-C7-C8 54°; S6-C7-C8-C9 -122° | 0.000
- 2: C1-C2-C3-C4 -116°; C2-C3-C4-C5 -116°; C4-C5-S6-C7 -126°; C5-S6-C7-C8 -166°; S6-C7-C8-C9 -116° | 0.001
- 3: C1-C2-C3-C4 -116°; C2-C3-C4-C5 13°; C4-C5-S6-C7 134°; C5-S6-C7-C8 -170°; S6-C7-C8-C9 -113° | 0.006
- 4: C1-C2-C3-C4 12°; C2-C3-C4-C5 -114°; C4-C5-S6-C7 137°; C5-S6-C7-C8 -167°; S6-C7-C8-C9 -111° | 0.013
- 5: C1-C2-C3-C4 -118°; C2-C3-C4-C5 -116°; C4-C5-S6-C7 -179°; C5-S6-C7-C8 -167°; S6-C7-C8-C9 -112° | 0.035

C=CC/C=C\S[C@H](C=C)S(C)(=O)=O

- 1: C1-C2-C3-C4 -119°; C2-C3-C4-C5 89°; C4-C5-S6-C7 -158°; C5-S6-C7-C8 -168°; S6-C7-C8-C9 0° | 0.000
- 2: C1-C2-C3-C4 12°; C2-C3-C4-C5 -98°; C4-C5-S6-C7 148°; C5-S6-C7-C8 60°; S6-C7-C8-C9 -110° | 0.008
- 3: C1-C2-C3-C4 -118°; C2-C3-C4-C5 -109°; C4-C5-S6-C7 -174°; C5-S6-C7-C8 -164°; S6-C7-C8-C9 147° | 0.040
- 4: C1-C2-C3-C4 -15°; C2-C3-C4-C5 123°; C4-C5-S6-C7 -144°; C5-S6-C7-C8 53°; S6-C7-C8-C9 -110° | 0.040
- 5: C1-C2-C3-C4 -120°; C2-C3-C4-C5 105°; C4-C5-S6-C7 -152°; C5-S6-C7-C8 -178°; S6-C7-C8-C9 123° | 0.049

C=CC/C=C/S[C@H](C=C)c1ccc(C#N)cc1

- 1: C1-C2-C3-C4 13°; C2-C3-C4-C5 -113°; C4-C5-S6-C7 -119°; C5-S6-C7-C8 -171°; S6-C7-C8-C9 -127° | 0.000
- 2: C1-C2-C3-C4 -115°; C2-C3-C4-C5 -111°; C4-C5-S6-C7 -109°; C5-S6-C7-C8 -178°; S6-C7-C8-C9 -128° | 0.031
- 3: C1-C2-C3-C4 -118°; C2-C3-C4-C5 -116°; C4-C5-S6-C7 -121°; C5-S6-C7-C8 -175°; S6-C7-C8-C9 -128° | 0.038
- 4: C1-C2-C3-C4 10°; C2-C3-C4-C5 -118°; C4-C5-S6-C7 -134°; C5-S6-C7-C8 -63°; S6-C7-C8-C9 112° | 0.049
- 5: C1-C2-C3-C4 -10°; C2-C3-C4-C5 118°; C4-C5-S6-C7 132°; C5-S6-C7-C8 -171°; S6-C7-C8-C9 -126° | 0.060

C=CC/C=C/S[C@H](C=C)c1ccc(N)cc1

- 1: C1-C2-C3-C4 13°; C2-C3-C4-C5 -113°; C4-C5-S6-C7 -121°; C5-S6-C7-C8 -171°; S6-C7-C8-C9 -129° | 0.000
- 2: C1-C2-C3-C4 -119°; C2-C3-C4-C5 -115°; C4-C5-S6-C7 -125°; C5-S6-C7-C8 -178°; S6-C7-C8-C9 -129° | 0.042
- 3: C1-C2-C3-C4 -11°; C2-C3-C4-C5 118°; C4-C5-S6-C7 141°; C5-S6-C7-C8 -173°; S6-C7-C8-C9 -126° | 0.047
- 4: C1-C2-C3-C4 115°; C2-C3-C4-C5 -12°; C4-C5-S6-C7 137°; C5-S6-C7-C8 -62°; S6-C7-C8-C9 110° | 0.061
- 5: C1-C2-C3-C4 9°; C2-C3-C4-C5 -117°; C4-C5-S6-C7 -133°; C5-S6-C7-C8 73°; S6-C7-C8-C9 119° | 0.072

C=CC/C=C/S[C@H](C=C)c1cccs1

- 1: C1-C2-C3-C4 -119°; C2-C3-C4-C5 -114°; C4-C5-S6-C7 -118°; C5-S6-C7-C8 169°; S6-C7-C8-C9 108° | 0.000
- 2: C1-C2-C3-C4 -119°; C2-C3-C4-C5 -116°; C4-C5-S6-C7 -122°; C5-S6-C7-C8 -174°; S6-C7-C8-C9 -128° | 0.001
- 3: C1-C2-C3-C4 -10°; C2-C3-C4-C5 120°; C4-C5-S6-C7 140°; C5-S6-C7-C8 -171°; S6-C7-C8-C9 -124° | 0.016
- 4: C1-C2-C3-C4 -116°; C2-C3-C4-C5 -120°; C4-C5-S6-C7 -136°; C5-S6-C7-C8 -61°; S6-C7-C8-C9 112° | 0.018
- 5: C1-C2-C3-C4 -117°; C2-C3-C4-C5 -117°; C4-C5-S6-C7 -133°; C5-S6-C7-C8 -170°; S6-C7-C8-C9 -118° | 0.024